# Enthalpies of isomers, computed (isolated molecules, 298.15 K)

## C7H10ClF3O (±0.2 kcal/mol)

| isomer | enthalpy above the lowest of these (kcal/mol) |
| --- | --- |
| FC(F)(F)O[C@@H]1CC[C@H](Cl)CC1 | 1.4 |
| FC(F)(F)O[C@@H]1CC[C@@H](Cl)CC1 | 0.0 |

## C7H14NOP (±0.5 kcal/mol)

| isomer | enthalpy above the lowest of these (kcal/mol) |
| --- | --- |
| CP(C)[C@H](CC1CC1)N=O | 71.9 |
| CN(/C=C/C=O)CP(C)C | 22.7 |
| CC(=O)C/C=N/CP(C)C | 15.7 |
| CP(C)N1CC[C@H](C=O)C1 | 9.0 |
| CP(C)[C@H](CO)CCC#N | 9.0 |
| CC[C@H]1C(=O)N[C@@H]1P(C)C | 5.9 |
| CP(C)[C@H]1CC[C@@H]1C(N)=O | 2.9 |
| CP(C)[C@H]1CC[C@H](N)C1=O | 0.0 |

## C3H6F3NO2S2 (±0.5 kcal/mol)

| isomer | enthalpy above the lowest of these (kcal/mol) |
| --- | --- |
| O=S(=O)(CC(F)(F)F)NCS | 4.0 |
| O=S(=O)(CS)NCC(F)(F)F | 0.0 |

## C8H13NS (±0.2 kcal/mol)

| isomer | enthalpy above the lowest of these (kcal/mol) |
| --- | --- |
| N#C[C@H]1CCCCC[C@@H]1S | 0.6 |
| N#C[C@H]1CCCCC[C@H]1S | 0.0 |